Relaxed molecules: calculated positions (Å); atoms in no particular order

atom	x (Å)	y (Å)	z (Å)
C1	1.128	-1.125	-1.070
C2	-0.943	0.080	-0.774
H3	1.216	2.497	1.563
N4	1.718	0.109	1.705
H5	2.678	-1.367	2.281
C6	-0.715	-1.499	-2.575
C7	-1.486	-0.576	-1.869
H8	-1.394	1.429	3.825
H9	1.192	-2.470	-2.738
N10	-1.707	-2.716	-4.638
H11	-1.545	0.807	-0.246
C12	0.901	0.539	0.812
N13	-0.598	1.548	3.225
H14	2.139	-1.339	-0.766
C15	0.597	-1.765	-2.178
C16	0.419	1.947	1.066
C17	-1.266	-2.171	-3.716
O18	-1.901	2.366	1.561
O19	2.099	-1.223	1.528
H20	0.164	2.446	0.137
C21	-0.820	1.975	1.958
H22	0.259	1.074	3.445
H23	-2.499	-0.369	-2.181
C24	0.363	-0.199	-0.353

SMILES: N#Cc1ccc(/C(CC(N)=O)=N\O)cc1

---

atom	x (Å)	y (Å)	z (Å)
H1	-0.104	-0.718	-0.620
O2	-2.254	1.844	-1.574
N3	-2.237	0.940	-0.753
O4	-2.619	-0.204	-0.952
H5	0.218	1.798	-0.315
C6	-1.646	1.247	0.583
H7	0.290	1.518	1.425
H8	-2.060	0.528	1.281
C9	2.447	-1.898	-0.489
H10	1.898	-2.156	-1.392
Cl11	-0.058	-1.318	1.633
C12	-0.133	1.150	0.490
H13	-1.953	2.260	0.822
H14	3.514	-1.983	-0.681
S15	2.147	-0.186	-0.028
C16	0.379	-0.258	0.240
H17	2.172	-2.562	0.326

SMILES: CS[C@@H](Cl)CC[N+](=O)[O-]